## Computed proton affinities of CC#CC=NC (gas phase, 298.15 K, from a machine-learned potential, ±1.8 kJ/mol)

| ion formed | atom | proton affinity (kJ/mol) |
| --- | --- | --- |
| CC#CC=[NH+]C | N | 944 |